**Reaction thermochemistry (computed, isolated molecules, 298.15 K, ±2 kJ/mol)**

reaction: type | ΔH (kJ/mol)
COC(C)(O)S(C)=O + chlorine, ClCl = CS(=O)C(C)(O)OCCl + hydrogen chloride, Cl: chlorination of a saturated carbon | -122
COC(C)(O)S(C)=O + chlorine, ClCl = COC(C)(O)S(=O)CCl + hydrogen chloride, Cl: chlorination of a saturated carbon | -96
COC(C)(O)S(C)=O = C=C(OC)S(C)=O + water, O: loss of water | 83
COC(C)(O)S(C)=O + methane, C = ethane, CC + COC(O)S(C)=O: exchange of groups with methane | 38
COC(C)(O)[N+](=O)[O-] + 3 hydrogen, [H][H] = COC(C)(N)O + 2 water, O: reduction of the nitro group with hydrogen | -449
COC(C)(O)[N+](=O)[O-] + chlorine, ClCl = CC(O)(OCCl)[N+](=O)[O-] + hydrogen chloride, Cl: chlorination of a saturated carbon | -120
COC(C)(O)[N+](=O)[O-] + chlorine, ClCl = COC(O)(CCl)[N+](=O)[O-] + hydrogen chloride, Cl: chlorination of a saturated carbon | -104
COC(C)(O)[N+](=O)[O-] = C=C(OC)[N+](=O)[O-] + water, O: loss of water | 103